# Electron affinities of radicals, computed (isolated molecules, 298.15 K, ±0.5 kcal/mol)

{"radical": "Cc1ccc(C(=O)O[O])o1", "anion": "Cc1ccc(C(=O)O[O-])o1", "electron_affinity_kcal_per_mol": 53.1}